Isomers of C12H24NP (computed, gas phase, 298.15 K, ±0.2 kcal/mol)

isomer: enthalpy above the lowest of these (kcal/mol)
C[C@H]1CC[C@H]2CNC[C@H](P(C)C)[C@H]2C1: 3.8
C[C@H]1CC[C@H]2CNC[C@@H](P(C)C)[C@H]2C1: 0.0
C[C@H]1CC[C@H]2CNC[C@H](P(C)C)[C@@H]2C1: 1.3
C[C@H]1CC[C@H]2CNC[C@@H](P(C)C)[C@@H]2C1: 0.2